# Calculated bond strengths of O=C(CC=NO)n1ncnn1 (isolated molecules, 298.15 K, ±0.5 kcal/mol)

bond: radicals formed | bond dissociation enthalpy (kcal/mol)
N-O: [N]=CCC(=O)n1ncnn1 + hydroxyl radical ([OH]) | 63.5
C-C: O=[C]n1ncnn1 + [CH2]C=NO | 78.0
C-H: O=C([CH]C=NO)n1ncnn1 + hydrogen atom ([H]) | 83.3
O-H: [O]N=CCC(=O)n1ncnn1 + hydrogen atom ([H]) | 85.4
C-C: [CH2]C(=O)n1ncnn1 + [CH]=NO | 90.9
C-N: O=[C]CC=NO + C1=N[N]N=N1 | 96.8
C-H: O=C(C[C]=NO)n1ncnn1 + hydrogen atom ([H]) | 106.3
C-H: O=C(CC=NO)n1n[c]nn1 + hydrogen atom ([H]) | 121.8